## Calculated reaction enthalpies from bond strengths (isolated molecules, 298.15 K, bond dissociation enthalpies in kJ/mol, machine-learned potential, ±2 kJ/mol)

O=P(O)(O)C=CCO + hydrogen peroxide, OO → water, O + O=P(O)(O)C=CC(O)O
Broken: H-C in O=P(O)(O)C=CCO 314.1, O-O in hydrogen peroxide, OO 209.5
Formed: H-O in water, O 496.4, C-O in O=P(O)(O)C=CC(O)O 312.2
ΔH = 523.6 - 808.6 = -285.0 kJ/mol